**Isomers, calculated (isolated molecules, 298.15 K)**

C17H14 (±0.03 eV):

isomer                        relative enthalpy (eV)
Cc1cccc2ccc(-c3ccccc3)cc12    0.000
Cc1ccc2cccc(-c3ccccc3)c2c1    0.073
c1ccc(Cc2ccc3ccccc3c2)cc1     0.180
CC#C/C=C\c1cccc(-c2ccccc2)c1  2.339

C8H9NO3 (±0.01 eV):

isomer                           relative enthalpy (eV)
CC#C[C@@H]1NC(=O)[C@@H]1CC(=O)O  0.000
CC#C[C@@H]1NC(=O)[C@H]1CC(=O)O   0.055

C11H20N2O4 (±0.012 eV):

isomer                                relative enthalpy (eV)
O=C(N[C@@H]1CON(CCO)C1)[C@@H]1CCCCO1  0.000
O=C(N[C@@H]1CON(CCO)C1)[C@H]1CCCCO1   0.099

C8H13NO2 (±0.009 eV):

isomer                          relative enthalpy (eV)
C=C(/C=C/[N+](=O)[O-])C(C)(C)C  0.000
C=C(/C=C\[N+](=O)[O-])C(C)(C)C  0.192

C11H11NO4 (±0.03 eV):

isomer                                        relative enthalpy (eV)
O=C(O)C[C@@H](O)/C=C/C(=O)c1ccncc1            0.000
C#CC[C@@H](O)[C@@H](O)c1ccc([N+](=O)[O-])cc1  4.183

C8H10N4S (±0.01 eV):

isomer                           relative enthalpy (eV)
c1nnc2c(n1)S[C@@H]1NCC[C@@H]1C2  0.000
c1nnc2c(n1)S[C@@H]1NCC[C@H]1C2   0.039

C13H23ClO2S2 (±0.012 eV):

isomer                                              relative enthalpy (eV)
CC(C)(C)[C@@]1(S(C)(=O)=O)CC[C@H]2CCC[C@@]2(Cl)S1   0.000
CC(C)(C)[C@@]1(S(C)(=O)=O)CC[C@@H]2CCC[C@]2(Cl)S1   0.016
CC(C)(C)[C@@]1(S(C)(=O)=O)CC[C@H]2CCC[C@]2(Cl)S1    0.051
CC(C)(C)[C@@]1(S(C)(=O)=O)CC[C@@H]2CCC[C@@]2(Cl)S1  0.051

C8H11NS2 (±0.02 eV):

isomer               relative enthalpy (eV)
CSSCc1ccc(N)cc1      0.000
CC(C)c1cc(S)cc(S)n1  0.117
CSc1cccc(NCS)c1      0.524
CN(C)c1cc(S)cc(S)c1  0.776
CN(/C=C/c1cccs1)CS   1.290
CN(C)CC(=S)c1cccs1   1.410